## Conformers of CS[C@@H]1CCC=C1CN, computed (gas phase, atoms numbered as in the SMILES, hydrogens last, ±0.4 kJ/mol)

conformer: shape, relative energy (kJ/mol)
- 1: C1-S2-C3-C4 56°; C6-C7-C8-N9 120°; C7-C8-N9-H21 -71°, 0.0
- 2: C1-S2-C3-C4 58°; C6-C7-C8-N9 2°; C7-C8-N9-H21 57°, 1.2
- 3: C1-S2-C3-C4 -79°; C6-C7-C8-N9 121°; C7-C8-N9-H21 172°, 2.3
- 4: C1-S2-C3-C4 -78°; C6-C7-C8-N9 2°; C7-C8-N9-H21 -60°, 3.3
- 5: C1-S2-C3-C4 -76°; C6-C7-C8-N9 10°; C7-C8-N9-H21 67°, 4.8